Bonds broken and formed, calculated (isolated molecules, 298.15 K, bond dissociation enthalpies in kJ/mol, ±3 kJ/mol):

c1ccc(-c2cncc(-c3ccccc3)c2)cc1 + water (O) → Oc1cncc(-c2ccccc2)c1 + benzene (c1ccccc1); broken C-C in c1ccc(-c2cncc(-c3ccccc3)c2)cc1 495.6, O-H in water (O) 496.4; formed C-O in Oc1cncc(-c2ccccc2)c1 465.0, C-H in benzene (c1ccccc1) 471.0; ΔH 992.0 - 936.0 = 56.0 kJ/mol